**Bond strengths, computed (isolated molecules, 298.15 K, from a machine-learned potential, ±0.6 kcal/mol)**

**C=CC(SC=CB(O)O)c1ccncc1**

bond: radicals formed | bond dissociation enthalpy (kcal/mol)
C-S: C=C[CH]c1ccncc1 + OB(O)C=C[S] | 45.4
C-H: C=C[C](SC=CB(O)O)c1ccncc1 + hydrogen atom, [H] | 76.7
C-C: vinyl radical, [CH]=C + OB(O)C=CS[CH]c1ccncc1 | 83.7
C-C: C=C[CH]SC=CB(O)O + [c]1ccncc1 | 83.7
C-S: C=CC([S])c1ccncc1 + [CH]=CB(O)O | 86.7
C-H: C=CC(S[C]=CB(O)O)c1ccncc1 + hydrogen atom, [H] | 101.7
C-H: C=CC(SC=[C]B(O)O)c1ccncc1 + hydrogen atom, [H] | 104.9
C-H: C=CC(SC=CB(O)O)c1c[c]ncc1 + hydrogen atom, [H] | 107.6
C-H: C=[C]C(SC=CB(O)O)c1ccncc1 + hydrogen atom, [H] | 107.8
O-H: C=CC(SC=CB([O])O)c1ccncc1 + hydrogen atom, [H] | 107.9
C-H: [CH]=CC(SC=CB(O)O)c1ccncc1 + hydrogen atom, [H] | 112.0
C-H: C=CC(SC=CB(O)O)c1[c]cncc1 + hydrogen atom, [H] | 113.6
C-B: [CH]=CSC(C=C)c1ccncc1 + O[B]O | 117.9
B-O: C=CC(SC=C[B]O)c1ccncc1 + hydroxyl radical, [OH] | 147.8

**C=CC(SC=CC#N)C(C)(C)C**

C-S: C=C[CH]C(C)(C)C + N#CC=C[S] | 56.0
C-C: C=C[CH]SC=CC#N + tert-butyl radical, C[C](C)C | 69.8
C-H: C=C[C](SC=CC#N)C(C)(C)C + hydrogen atom, [H] | 83.8
C-C: C=CC(SC=CC#N)[C](C)C + methyl radical, [CH3] | 85.9
C-S: C=CC([S])C(C)(C)C + [CH]=CC#N | 90.4
C-C: vinyl radical, [CH]=C + CC(C)(C)[CH]SC=CC#N | 94.7
C-H: [CH2]C(C)(C)C(C=C)SC=CC#N + hydrogen atom, [H] | 102.6
C-H: C=CC(S[C]=CC#N)C(C)(C)C + hydrogen atom, [H] | 104.5
C-H: C=CC(SC=[C]C#N)C(C)(C)C + hydrogen atom, [H] | 107.1
C-H: C=[C]C(SC=CC#N)C(C)(C)C + hydrogen atom, [H] | 107.3
C-H: [CH]=CC(SC=CC#N)C(C)(C)C + hydrogen atom, [H] | 111.6
C-C: [CH]=CSC(C=C)C(C)(C)C + [C]#N | 133.5

**C=CC(SC=CC(=O)O)c1ccc(OC)cc1**

C-S: C=C[CH]c1ccc(OC)cc1 + O=C(O)C=C[S] | 48.8
C-O: C=CC(SC=CC(=O)O)c1ccc([O])cc1 + methyl radical, [CH3] | 65.0
C-H: C=C[C](SC=CC(=O)O)c1ccc(OC)cc1 + hydrogen atom, [H] | 78.0
C-C: vinyl radical, [CH]=C + COc1ccc([CH]SC=CC(=O)O)cc1 | 84.8
C-C: C=C[CH]SC=CC(=O)O + COc1cc[c]cc1 | 87.7
C-S: C=CC([S])c1ccc(OC)cc1 + [CH]=CC(=O)O | 89.6
C-H: [CH2]Oc1ccc(C(C=C)SC=CC(=O)O)cc1 + hydrogen atom, [H] | 97.7
C-O: C=CC(SC=CC(=O)O)c1cc[c]cc1 + methoxy radical, C[O] | 102.1
C-H: C=CC(S[C]=CC(=O)O)c1ccc(OC)cc1 + hydrogen atom, [H] | 103.6
C-C: [CH]=CSC(C=C)c1ccc(OC)cc1 + O=[C]O | 106.4
C-H: C=[C]C(SC=CC(=O)O)c1ccc(OC)cc1 + hydrogen atom, [H] | 107.6
C-O: C=CC(SC=C[C]=O)c1ccc(OC)cc1 + hydroxyl radical, [OH] | 108.2
O-H: C=CC(SC=CC([O])=O)c1ccc(OC)cc1 + hydrogen atom, [H] | 109.0
C-H: [CH]=CC(SC=CC(=O)O)c1ccc(OC)cc1 + hydrogen atom, [H] | 111.3
C-H: C=CC(SC=CC(=O)O)c1c[c]c(OC)cc1 + hydrogen atom, [H] | 112.6
C-H: C=CC(SC=CC(=O)O)c1[c]cc(OC)cc1 + hydrogen atom, [H] | 112.7
C-H: C=CC(SC=[C]C(=O)O)c1ccc(OC)cc1 + hydrogen atom, [H] | 112.8

**C=CC(SC=CC(=O)OC)C(C)=O**

C-S: C=C[CH]C(C)=O + COC(=O)C=C[S] | 50.9
C-C: C=C[CH]SC=CC(=O)OC + acetyl radical, C[C]=O | 64.9
C-H: C=C[C](SC=CC(=O)OC)C(C)=O + hydrogen atom, [H] | 79.0
C-C: C=CC([C]=O)SC=CC(=O)OC + methyl radical, [CH3] | 86.5
C-C: vinyl radical, [CH]=C + COC(=O)C=CS[CH]C(C)=O | 86.6
C-O: C=CC(SC=CC([O])=O)C(C)=O + methyl radical, [CH3] | 88.2
C-S: C=CC([S])C(C)=O + [CH]=CC(=O)OC | 90.3
C-H: [CH2]C(=O)C(C=C)SC=CC(=O)OC + hydrogen atom, [H] | 96.7
C-H: [CH2]OC(=O)C=CSC(C=C)C(C)=O + hydrogen atom, [H] | 99.0
C-O: C=CC(SC=C[C]=O)C(C)=O + methoxy radical, C[O] | 100.5
C-H: C=CC(S[C]=CC(=O)OC)C(C)=O + hydrogen atom, [H] | 106.6
C-C: [CH]=CSC(C=C)C(C)=O + CO[C]=O | 107.6
C-H: C=[C]C(SC=CC(=O)OC)C(C)=O + hydrogen atom, [H] | 109.3
C-H: [CH]=CC(SC=CC(=O)OC)C(C)=O + hydrogen atom, [H] | 112.0
C-H: C=CC(SC=[C]C(=O)OC)C(C)=O + hydrogen atom, [H] | 112.9

**C=CC(SC=CC(=O)OC)S(C)(=O)=O**

C-S: C=C[CH]SC=CC(=O)OC + C[S](=O)=O | 52.9
C-S: C=C[CH]S(C)(=O)=O + COC(=O)C=C[S] | 56.7
C-S: C=CC(SC=CC(=O)OC)[S](=O)=O + methyl radical, [CH3] | 72.7
C-H: C=C[C](SC=CC(=O)OC)S(C)(=O)=O + hydrogen atom, [H] | 82.8
C-O: C=CC(SC=CC([O])=O)S(C)(=O)=O + methyl radical, [CH3] | 88.8
C-S: C=CC([S])S(C)(=O)=O + [CH]=CC(=O)OC | 91.2
C-C: vinyl radical, [CH]=C + COC(=O)C=CS[CH]S(C)(=O)=O | 94.5
C-H: [CH2]OC(=O)C=CSC(C=C)S(C)(=O)=O + hydrogen atom, [H] | 99.0
C-O: C=CC(SC=C[C]=O)S(C)(=O)=O + methoxy radical, C[O] | 101.4
C-H: [CH2]S(=O)(=O)C(C=C)SC=CC(=O)OC + hydrogen atom, [H] | 104.8
C-C: [CH]=CSC(C=C)S(C)(=O)=O + CO[C]=O | 107.4
C-H: C=CC(S[C]=CC(=O)OC)S(C)(=O)=O + hydrogen atom, [H] | 108.4
C-H: C=[C]C(SC=CC(=O)OC)S(C)(=O)=O + hydrogen atom, [H] | 109.2
C-H: [CH]=CC(SC=CC(=O)OC)S(C)(=O)=O + hydrogen atom, [H] | 111.4
C-H: C=CC(SC=[C]C(=O)OC)S(C)(=O)=O + hydrogen atom, [H] | 113.2

**C=CC(SC=CC(C)C)c1ccc(F)cc1**

C-S: C=C[CH]c1ccc(F)cc1 + CC(C)C=C[S] | 44.6
C-C: C=CC(SC=C[CH]C)c1ccc(F)cc1 + methyl radical, [CH3] | 72.2
C-H: C=C[C](SC=CC(C)C)c1ccc(F)cc1 + hydrogen atom, [H] | 76.0
C-H: C=CC(SC=C[C](C)C)c1ccc(F)cc1 + hydrogen atom, [H] | 80.9
C-C: vinyl radical, [CH]=C + CC(C)C=CS[CH]c1ccc(F)cc1 | 83.8
C-C: C=C[CH]SC=CC(C)C + Fc1cc[c]cc1 | 85.0
C-S: C=CC([S])c1ccc(F)cc1 + [CH]=CC(C)C | 86.9
C-C: [CH]=CSC(C=C)c1ccc(F)cc1 + isopropyl radical, C[CH]C | 99.4
C-H: [CH2]C(C)C=CSC(C=C)c1ccc(F)cc1 + hydrogen atom, [H] | 101.9
C-H: C=CC(S[C]=CC(C)C)c1ccc(F)cc1 + hydrogen atom, [H] | 102.5
C-H: C=[C]C(SC=CC(C)C)c1ccc(F)cc1 + hydrogen atom, [H] | 106.7
C-H: C=CC(SC=[C]C(C)C)c1ccc(F)cc1 + hydrogen atom, [H] | 107.5
C-H: [CH]=CC(SC=CC(C)C)c1ccc(F)cc1 + hydrogen atom, [H] | 111.5
C-H: C=CC(SC=CC(C)C)c1[c]cc(F)cc1 + hydrogen atom, [H] | 113.0
C-H: C=CC(SC=CC(C)C)c1c[c]c(F)cc1 + hydrogen atom, [H] | 115.1
C-F: C=CC(SC=CC(C)C)c1cc[c]cc1 + fluorine atom, [F] | 126.6

**C=CC(SC=CC(F)(F)F)S(C)(=O)=O**

C-S: C=C[CH]SC=CC(F)(F)F + C[S](=O)=O | 51.0
C-S: C=C[CH]S(C)(=O)=O + FC(F)(F)C=C[S] | 55.2
C-S: C=CC(SC=CC(F)(F)F)[S](=O)=O + methyl radical, [CH3] | 71.8
C-H: C=C[C](SC=CC(F)(F)F)S(C)(=O)=O + hydrogen atom, [H] | 82.5
C-S: C=CC([S])S(C)(=O)=O + [CH]=CC(F)(F)F | 88.0
C-C: vinyl radical, [CH]=C + CS(=O)(=O)[CH]SC=CC(F)(F)F | 93.4
C-H: [CH2]S(=O)(=O)C(C=C)SC=CC(F)(F)F + hydrogen atom, [H] | 104.3
C-H: C=CC(S[C]=CC(F)(F)F)S(C)(=O)=O + hydrogen atom, [H] | 106.8
C-C: [CH]=CSC(C=C)S(C)(=O)=O + F[C](F)F | 107.6
C-H: C=[C]C(SC=CC(F)(F)F)S(C)(=O)=O + hydrogen atom, [H] | 108.9
C-H: [CH]=CC(SC=CC(F)(F)F)S(C)(=O)=O + hydrogen atom, [H] | 111.7
C-F: C=CC(SC=C[C](F)F)S(C)(=O)=O + fluorine atom, [F] | 113.5
C-H: C=CC(SC=[C]C(F)(F)F)S(C)(=O)=O + hydrogen atom, [H] | 113.7

**C=CC(SC=CC(F)F)C(=C)C**

C-S: C=C[CH]C(=C)C + FC(F)C=C[S] | 47.1
C-H: C=C[C](SC=CC(F)F)C(=C)C + hydrogen atom, [H] | 79.8
C-C: C=C[CH]SC=CC(F)F + C=[C]C | 82.4
C-C: vinyl radical, [CH]=C + C=C(C)[CH]SC=CC(F)F | 83.6
C-S: C=CC([S])C(=C)C + [CH]=CC(F)F | 87.6
C-H: C=CC(SC=C[C](F)F)C(=C)C + hydrogen atom, [H] | 89.0
C-H: [CH2]C(=C)C(C=C)SC=CC(F)F + hydrogen atom, [H] | 89.4
C-C: C=[C]C(C=C)SC=CC(F)F + methyl radical, [CH3] | 99.0
C-F: C=CC(SC=C[CH]F)C(=C)C + fluorine atom, [F] | 102.9
C-H: C=CC(S[C]=CC(F)F)C(=C)C + hydrogen atom, [H] | 103.9
C-C: [CH]=CSC(C=C)C(=C)C + F[CH]F | 105.5
C-H: C=[C]C(SC=CC(F)F)C(=C)C + hydrogen atom, [H] | 107.2
C-H: [CH]=CC(SC=CC(F)F)C(=C)C + hydrogen atom, [H] | 111.6
C-H: [CH]=C(C)C(C=C)SC=CC(F)F + hydrogen atom, [H] | 112.1
C-H: C=CC(SC=[C]C(F)F)C(=C)C + hydrogen atom, [H] | 112.6